# Geometry and vibrations (computed, gas phase, Å, at the energy minimum)

## CC(=O)Oc1cc(C(C)C)oc1CN, C10H15NO3

Harmonic vibrations (cm^-1): 39, 44, 55, 78, 86, 110, 141, 162, 167, 234, 238, 267, 281, 302, 341, 351, 392, 401, 495, 519, 575, 597, 615, 667, 706, 749, 788, 810, 876, 897, 921, 935, 937, 976, 985, 1027, 1071, 1091, 1100, 1117, 1144, 1165, 1191, 1207, 1256, 1260, 1281, 1346, 1369, 1381, 1401, 1403, 1410, 1422, 1445, 1480, 1483, 1487, 1497, 1498, 1509, 1520, 1620, 1666, 1686, 1819, 3023, 3036, 3038, 3060, 3068, 3108, 3110, 3115, 3123, 3129, 3143, 3186, 3271, 3497, 3582
Zero-point energy: 6.607 eV
Entropy at 298.15 K (vibrations below 60 cm^-1 counted as 60): 519.2 J/(mol K)
Rotational constants (GHz): 1.137, 0.420, 0.341

29
CC(=O)Oc1cc(C(C)C)oc1CN C10H15NO3
C -3.428 -2.780 -0.988
C -2.589 -1.681 -0.413
O -2.828 -1.059 0.584
O -1.493 -1.476 -1.194
C -0.570 -0.539 -0.772
C 0.795 -0.839 -0.479
C 1.361 0.348 -0.143
C 2.732 0.751 0.277
C 2.710 1.366 1.677
C 3.681 -0.437 0.214
O 0.430 1.344 -0.215
C -0.758 0.793 -0.609
C -1.943 1.687 -0.681
N -2.521 2.062 0.608
H -3.683 -2.545 -2.019
H -4.326 -2.897 -0.393
H -2.857 -3.706 -0.993
H 1.273 -1.801 -0.523
H 3.079 1.516 -0.425
H 2.395 0.621 2.409
H 3.704 1.719 1.951
H 2.020 2.205 1.726
H 3.725 -0.861 -0.788
H 4.686 -0.129 0.499
H 3.361 -1.218 0.905
H -1.671 2.598 -1.215
H -2.710 1.188 -1.272
H -2.744 1.214 1.117
H -1.830 2.558 1.155

## COCCON=O, C3H7NO3

Harmonic vibrations (cm^-1): 49, 88, 122, 198, 234, 256, 351, 382, 521, 601, 800, 871, 953, 1058, 1098, 1142, 1181, 1193, 1238, 1276, 1320, 1398, 1436, 1481, 1482, 1502, 1507, 1522, 1713, 2982, 2999, 3024, 3056, 3070, 3130, 3146
Zero-point energy: 2.999 eV
Entropy at 298.15 K (vibrations below 60 cm^-1 counted as 60): 372.1 J/(mol K)
Rotational constants (GHz): 5.042, 1.482, 1.224

14
COCCON=O C3H7NO3
C -1.398 1.376 -0.918
O -0.201 0.770 -0.488
C -0.321 -0.628 -0.415
C 0.945 -1.177 0.187
O 1.036 -0.824 1.567
N 1.958 0.251 1.725
O 1.986 0.613 2.837
H -1.225 2.447 -0.948
H -2.218 1.161 -0.226
H -1.681 1.028 -1.916
H -1.179 -0.909 0.207
H -0.466 -1.059 -1.414
H 0.949 -2.265 0.139
H 1.815 -0.783 -0.337

## CC(=O)N[C@H]1C[C@]2(C(=O)Nc3cccnn3)CCSCC[C@H]2N1, C15H21N5O2S

Harmonic vibrations (cm^-1): 26, 34, 54, 56, 68, 86, 92, 99, 108, 140, 157, 180, 196, 206, 230, 253, 282, 299, 325, 351, 356, 371, 387, 390, 460, 474, 493, 509, 528, 546, 568, 583, 624, 628, 644, 663, 670, 694, 716, 762, 766, 784, 822, 830, 843, 864, 883, 894, 922, 949, 964, 969, 992, 1002, 1011, 1014, 1023, 1037, 1042, 1051, 1064, 1065, 1079, 1081, 1118, 1126, 1138, 1155, 1181, 1191, 1203, 1213, 1225, 1238, 1244, 1252, 1280, 1296, 1312, 1320, 1331, 1339, 1353, 1360, 1391, 1396, 1397, 1404, 1413, 1418, 1449, 1466, 1471, 1476, 1480, 1484, 1490, 1497, 1498, 1559, 1576, 1619, 1632, 1733, 1752, 2992, 3034, 3035, 3044, 3053, 3060, 3060, 3072, 3079, 3085, 3105, 3116, 3127, 3136, 3149, 3198, 3213, 3250, 3349, 3547, 3556
Zero-point energy: 9.919 eV
Entropy at 298.15 K (vibrations below 60 cm^-1 counted as 60): 631.8 J/(mol K)
Rotational constants (GHz): 0.347, 0.190, 0.146

44
CC(=O)N[C@H]1C[C@]2(C(=O)Nc3cccnn3)CCSCC[C@H]2N1 C15H21N5O2S
C 3.613 -0.868 2.511
C 2.262 -1.512 2.328
O 1.683 -2.102 3.229
N 1.729 -1.413 1.085
C 0.421 -1.976 0.805
C -0.759 -1.172 1.380
C -1.520 -0.551 0.175
C -0.931 0.843 -0.045
O -1.470 1.856 0.359
N 0.303 0.834 -0.652
C 1.291 1.799 -0.495
C 1.035 3.161 -0.294
C 2.141 3.963 -0.149
C 3.402 3.369 -0.224
N 3.583 2.069 -0.417
N 2.519 1.281 -0.544
C -3.005 -0.460 0.532
C -3.948 0.145 -0.495
S -4.073 -0.746 -2.062
C -2.472 -0.289 -2.765
C -1.315 -1.209 -2.404
C -1.192 -1.588 -0.925
N 0.206 -1.946 -0.638
H 4.352 -1.654 2.657
H 3.906 -0.254 1.662
H 3.589 -0.263 3.414
H 2.170 -0.819 0.396
H 0.413 -2.982 1.225
H -1.437 -1.848 1.900
H -0.425 -0.429 2.101
H 0.660 -0.095 -0.879
H 0.023 3.526 -0.248
H 2.046 5.027 0.013
H 4.309 3.947 -0.123
H -3.085 0.132 1.446
H -3.342 -1.472 0.767
H -3.683 1.180 -0.709
H -4.960 0.144 -0.090
H -2.268 0.738 -2.454
H -2.600 -0.274 -3.846
H -1.406 -2.136 -2.973
H -0.387 -0.732 -2.726
H -1.871 -2.427 -0.730
H 0.496 -2.798 -1.098

## CC(=O)N[C@H](C(C)=O)N(c1nnon1)c1nc(S(C)(=O)=O)sc1Cl, C10H11ClN6O5S2

Harmonic vibrations (cm^-1): 14, 32, 34, 45, 54, 70, 77, 84, 85, 94, 96, 103, 113, 123, 159, 168, 175, 194, 208, 253, 271, 284, 300, 325, 338, 343, 366, 381, 407, 443, 452, 480, 489, 513, 562, 574, 606, 615, 626, 637, 670, 674, 706, 733, 753, 768, 777, 799, 875, 931, 957, 976, 980, 994, 1016, 1021, 1049, 1063, 1068, 1082, 1097, 1106, 1144, 1172, 1192, 1218, 1262, 1323, 1339, 1353, 1358, 1394, 1395, 1403, 1410, 1456, 1461, 1467, 1471, 1478, 1482, 1490, 1495, 1528, 1569, 1632, 1746, 1794, 3051, 3056, 3060, 3063, 3123, 3136, 3161, 3168, 3169, 3180, 3630
Zero-point energy: 6.392 eV
Entropy at 298.15 K (vibrations below 60 cm^-1 counted as 60): 705.8 J/(mol K)
Rotational constants (GHz): 0.276, 0.153, 0.145

35
CC(=O)N[C@H](C(C)=O)N(c1nnon1)c1nc(S(C)(=O)=O)sc1Cl C10H11ClN6O5S2
C 0.583 -0.796 -3.379
C 1.137 -0.411 -2.038
O 1.610 0.689 -1.811
N 1.035 -1.360 -1.056
C 1.546 -1.098 0.247
C 2.175 -2.356 0.864
C 2.582 -2.263 2.305
O 2.369 -3.326 0.175
N 0.559 -0.485 1.158
C -0.510 -1.268 1.522
N -1.542 -0.786 2.307
N -2.312 -1.752 2.524
O -1.804 -2.874 1.900
N -0.651 -2.531 1.249
C 0.228 0.843 0.815
N -0.866 1.103 0.045
C -0.898 2.366 -0.258
S -2.161 3.078 -1.274
C -3.604 2.841 -0.295
O -2.284 2.290 -2.458
O -1.849 4.473 -1.339
S 0.379 3.337 0.350
C 1.008 1.931 1.098
Cl 2.454 1.934 1.991
H 1.261 -0.447 -4.152
H -0.369 -0.281 -3.505
H 0.423 -1.867 -3.478
H 0.809 -2.313 -1.285
H 2.340 -0.353 0.156
H 3.250 -3.086 2.539
H 3.059 -1.305 2.511
H 1.696 -2.327 2.938
H -4.430 3.239 -0.880
H -3.492 3.387 0.637
H -3.730 1.775 -0.123

## Sc1cc2cccc(-c3ccccc3)c2[nH]1, C14H11NS

Harmonic vibrations (cm^-1): 51, 71, 85, 107, 165, 186, 227, 274, 279, 301, 344, 407, 412, 444, 464, 535, 559, 606, 610, 620, 632, 642, 710, 716, 758, 768, 791, 827, 864, 867, 912, 938, 946, 953, 969, 976, 994, 1008, 1017, 1049, 1072, 1099, 1120, 1132, 1173, 1198, 1200, 1214, 1297, 1310, 1322, 1345, 1355, 1368, 1423, 1454, 1482, 1519, 1531, 1560, 1622, 1636, 1652, 1655, 2673, 3173, 3178, 3181, 3189, 3190, 3198, 3204, 3208, 3260, 3669
Zero-point energy: 5.700 eV
Entropy at 298.15 K (vibrations below 60 cm^-1 counted as 60): 473.9 J/(mol K)
Rotational constants (GHz): 0.716, 0.340, 0.241

27
Sc1cc2cccc(-c3ccccc3)c2[nH]1 C14H11NS
S 4.074 2.072 0.487
C 2.505 1.540 1.053
C 1.899 1.749 2.263
C 0.599 1.157 2.186
C -0.455 1.013 3.099
C -1.587 0.329 2.698
C -1.693 -0.207 1.403
C -0.678 -0.076 0.465
C -0.793 -0.634 -0.897
C -1.267 -1.934 -1.095
C -1.388 -2.457 -2.377
C -1.033 -1.692 -3.483
C -0.562 -0.397 -3.299
C -0.444 0.128 -2.017
C 0.469 0.613 0.889
N 1.640 0.862 0.219
H 4.723 0.918 0.694
H 2.345 2.257 3.100
H -0.380 1.424 4.096
H -2.412 0.207 3.385
H -2.601 -0.719 1.115
H -1.527 -2.536 -0.235
H -1.753 -3.466 -2.511
H -1.124 -2.101 -4.479
H -0.297 0.210 -4.153
H -0.113 1.150 -1.883
H 1.854 0.589 -0.723

## CC[C@H]1CCC(=O)[C@H](C2CC2)C1, C11H18O

Harmonic vibrations (cm^-1): 51, 58, 90, 99, 142, 186, 207, 244, 264, 289, 346, 382, 433, 446, 462, 530, 595, 726, 746, 771, 791, 808, 836, 856, 900, 930, 941, 951, 968, 994, 1033, 1050, 1052, 1075, 1078, 1081, 1124, 1137, 1148, 1157, 1202, 1206, 1211, 1229, 1274, 1277, 1279, 1299, 1309, 1331, 1347, 1365, 1376, 1397, 1407, 1419, 1425, 1475, 1477, 1486, 1494, 1504, 1508, 1516, 1517, 1768, 2999, 3015, 3016, 3023, 3034, 3037, 3057, 3058, 3075, 3080, 3110, 3119, 3119, 3142, 3148, 3166, 3228, 3242
Zero-point energy: 7.361 eV
Entropy at 298.15 K (vibrations below 60 cm^-1 counted as 60): 457.8 J/(mol K)
Rotational constants (GHz): 1.230, 0.698, 0.503

30
CC[C@H]1CCC(=O)[C@H](C2CC2)C1 C11H18O
C 2.239 -2.164 -1.261
C 2.469 -0.727 -0.812
C 1.280 -0.101 -0.088
C 1.648 1.276 0.459
C 0.486 1.925 1.216
C -0.744 1.987 0.343
O -1.367 3.012 0.165
C -1.147 0.677 -0.308
C -1.778 -0.232 0.725
C -3.208 0.001 1.117
C -2.842 -1.192 0.276
C 0.057 0.021 -0.997
H 3.145 -2.587 -1.692
H 1.946 -2.791 -0.418
H 1.455 -2.232 -2.014
H 2.721 -0.105 -1.676
H 3.335 -0.694 -0.146
H 1.027 -0.749 0.759
H 2.517 1.199 1.114
H 1.938 1.920 -0.377
H 0.246 1.316 2.093
H 0.723 2.931 1.555
H -1.910 0.923 -1.049
H -1.123 -0.587 1.508
H -3.491 -0.171 2.144
H -3.720 0.820 0.633
H -3.116 -1.171 -0.769
H -2.877 -2.168 0.737
H -0.253 -0.958 -1.367
H 0.341 0.620 -1.868